Geometry and vibrations, calculated (isolated molecules, Å, at the energy minimum)

**O=C/C=C\C=C\C1CCC1, C9H12O**

Harmonic vibrations (cm^-1): 34, 74, 103, 122, 149, 176, 244, 320, 331, 406, 460, 488, 632, 693, 770, 793, 805, 871, 914, 940, 952, 978, 992, 1006, 1017, 1030, 1039, 1104, 1156, 1201, 1206, 1230, 1255, 1258, 1258, 1266, 1284, 1296, 1333, 1369, 1407, 1458, 1482, 1492, 1517, 1635, 1692, 1731, 2962, 3056, 3057, 3064, 3072, 3119, 3121, 3123, 3137, 3148, 3178, 3193
Zero-point energy: 117.5 kcal/mol
Entropy at 298.15 K (vibrations below 60 cm^-1 counted as 60): 421.6 J/(mol K)
Rotational constants (GHz): 4.971, 0.400, 0.393

22
O=C/C=C\C=C\C1CCC1
O 0.820 -2.984 4.486
C 0.659 -2.342 3.468
C 1.160 -2.780 2.165
C 0.997 -2.103 1.010
C 0.315 -0.839 0.818
C 0.228 -0.257 -0.389
C -0.449 1.030 -0.668
C -1.515 1.079 -1.794
C -0.996 2.483 -2.168
C 0.323 2.124 -1.452
H 0.115 -1.384 3.502
H 1.694 -3.721 2.172
H 1.419 -2.538 0.110
H -0.137 -0.346 1.669
H 0.684 -0.756 -1.241
H -0.860 1.452 0.251
H -2.557 0.965 -1.503
H -1.278 0.352 -2.571
H -1.536 3.260 -1.630
H -0.950 2.745 -3.221
H 1.033 1.665 -2.141
H 0.832 2.892 -0.874

**O=C([C@H]1CCC[C@H](OCC2CC2)C1)[C@H]1CCC[C@H](B(O)O)C1, C17H29BO4**

Harmonic vibrations (cm^-1): 8, 18, 23, 35, 39, 47, 59, 90, 106, 118, 151, 163, 178, 192, 216, 246, 248, 261, 300, 305, 313, 346, 370, 395, 421, 432, 457, 484, 490, 512, 525, 566, 578, 611, 648, 671, 693, 749, 770, 780, 792, 818, 828, 843, 856, 866, 874, 885, 910, 914, 921, 931, 935, 943, 961, 998, 1006, 1024, 1037, 1044, 1048, 1052, 1055, 1064, 1067, 1076, 1084, 1094, 1100, 1116, 1122, 1133, 1138, 1168, 1171, 1178, 1201, 1203, 1214, 1221, 1226, 1231, 1242, 1267, 1297, 1299, 1307, 1313, 1316, 1328, 1337, 1353, 1357, 1363, 1366, 1371, 1376, 1378, 1383, 1389, 1392, 1404, 1414, 1425, 1427, 1457, 1475, 1482, 1487, 1490, 1491, 1494, 1501, 1505, 1513, 1517, 1523, 1747, 2974, 2984, 3002, 3011, 3016, 3021, 3023, 3033, 3034, 3036, 3041, 3042, 3049, 3059, 3074, 3077, 3083, 3088, 3088, 3091, 3094, 3101, 3144, 3148, 3176, 3230, 3243, 3847, 3848
Zero-point energy: 283.6 kcal/mol
Entropy at 298.15 K (vibrations below 60 cm^-1 counted as 60): 655.9 J/(mol K)
Rotational constants (GHz): 0.564, 0.113, 0.101

51
O=C([C@H]1CCC[C@H](OCC2CC2)C1)[C@H]1CCC[C@H](B(O)O)C1
O -1.493 -0.437 -2.164
C -1.209 -0.308 -0.989
C 0.068 -0.899 -0.427
C -0.159 -2.404 -0.218
C 1.103 -3.082 0.302
C 2.278 -2.828 -0.635
C 2.509 -1.332 -0.831
O 2.825 -0.672 0.389
C 4.079 -1.031 0.932
C 4.385 -0.117 2.074
C 3.789 -0.428 3.415
C 5.261 -0.629 3.182
C 1.253 -0.662 -1.360
C -2.106 0.432 -0.019
C -1.405 1.757 0.380
C -2.447 2.796 0.781
C -3.332 3.180 -0.418
C -3.477 2.016 -1.409
B -4.702 2.098 -2.393
O -5.692 3.016 -2.207
O -4.821 1.241 -3.453
C -3.487 0.695 -0.622
H 0.279 -0.443 0.542
H -0.446 -2.841 -1.179
H -0.991 -2.566 0.472
H 1.342 -2.692 1.294
H 0.932 -4.154 0.408
H 3.182 -3.311 -0.263
H 2.071 -3.265 -1.616
H 3.335 -1.178 -1.537
H 4.068 -2.066 1.296
H 4.851 -0.959 0.155
H 4.483 0.927 1.813
H 3.482 0.397 4.039
H 3.167 -1.308 3.482
H 5.948 0.063 3.643
H 5.622 -1.644 3.105
H 1.012 -1.062 -2.347
H 1.439 0.407 -1.471
H -2.196 -0.187 0.880
H -0.829 2.141 -0.467
H -0.695 1.580 1.186
H -1.960 3.680 1.191
H -3.061 2.380 1.583
H -4.316 3.493 -0.067
H -2.901 4.040 -0.933
H -2.585 1.984 -2.045
H -6.373 2.937 -2.878
H -4.080 0.635 -3.516
H -3.764 -0.149 -1.254
H -4.233 0.761 0.173

**N[C@H](C(=O)OCF)[N+](=O)[O-], C3H5FN2O4**

Harmonic vibrations (cm^-1): 35, 38, 66, 104, 185, 223, 296, 332, 354, 364, 479, 557, 578, 696, 746, 803, 848, 893, 911, 1053, 1111, 1146, 1192, 1227, 1284, 1320, 1334, 1396, 1446, 1474, 1523, 1629, 1666, 1834, 3109, 3139, 3188, 3532, 3628
Zero-point energy: 65.4 kcal/mol
Entropy at 298.15 K (vibrations below 60 cm^-1 counted as 60): 417.5 J/(mol K)
Rotational constants (GHz): 2.517, 0.851, 0.726

15
N[C@H](C(=O)OCF)[N+](=O)[O-]
N -0.704 -0.716 1.943
C -0.633 -0.754 0.541
C 0.306 0.335 0.052
O 0.227 1.470 0.424
O 1.234 -0.153 -0.790
C 2.142 0.798 -1.300
F 1.573 1.432 -2.357
N -1.982 -0.490 -0.177
O -2.994 -0.536 0.494
O -1.914 -0.293 -1.377
H -1.400 -1.352 2.302
H -0.904 0.220 2.269
H -0.337 -1.728 0.163
H 2.385 1.535 -0.541
H 2.999 0.232 -1.646

**NC(=O)[C@H]1C[C@@H](N)CO1, C5H10N2O2**

Harmonic vibrations (cm^-1): 57, 100, 145, 257, 276, 316, 390, 400, 416, 487, 518, 584, 688, 742, 770, 825, 871, 895, 933, 963, 993, 1027, 1060, 1102, 1116, 1141, 1174, 1205, 1259, 1291, 1333, 1344, 1377, 1389, 1399, 1412, 1492, 1520, 1606, 1661, 1766, 3015, 3033, 3060, 3080, 3096, 3139, 3507, 3595, 3596, 3732
Zero-point energy: 101.7 kcal/mol
Entropy at 298.15 K (vibrations below 60 cm^-1 counted as 60): 381.9 J/(mol K)
Rotational constants (GHz): 2.574, 1.418, 1.297

19
NC(=O)[C@H]1C[C@@H](N)CO1
N -1.676 -0.596 -1.781
C -1.651 0.299 -0.770
O -2.619 0.606 -0.098
C -0.315 1.011 -0.579
C 0.092 1.084 0.888
C 0.976 -0.147 1.037
N 0.131 -1.333 1.126
C 1.692 -0.144 -0.303
O 0.746 0.338 -1.259
H -2.495 -1.169 -1.870
H -0.794 -0.928 -2.127
H -0.433 2.004 -1.017
H 0.673 1.985 1.077
H -0.778 1.080 1.540
H 1.687 -0.040 1.862
H -0.499 -1.268 1.914
H 0.689 -2.167 1.250
H 2.014 -1.138 -0.612
H 2.559 0.522 -0.279

**CCCC(=O)N(C)C, C6H13NO**

Harmonic vibrations (cm^-1): 51, 80, 98, 119, 160, 194, 208, 264, 312, 391, 419, 495, 580, 603, 738, 831, 896, 923, 983, 1072, 1086, 1102, 1119, 1130, 1172, 1183, 1261, 1305, 1310, 1367, 1386, 1415, 1437, 1450, 1465, 1480, 1487, 1501, 1506, 1508, 1515, 1519, 1548, 1723, 3011, 3021, 3028, 3035, 3049, 3072, 3091, 3094, 3097, 3114, 3133, 3169, 3175
Zero-point energy: 117.9 kcal/mol
Entropy at 298.15 K (vibrations below 60 cm^-1 counted as 60): 412.2 J/(mol K)
Rotational constants (GHz): 3.886, 1.202, 1.016

21
CCCC(=O)N(C)C
C -1.316 1.069 -2.359
C 0.173 0.991 -2.052
C 0.452 0.831 -0.565
C 0.096 -0.557 -0.057
O -0.216 -1.454 -0.825
N 0.133 -0.753 1.295
C 0.767 0.163 2.217
C -0.078 -2.096 1.797
H -1.490 1.194 -3.426
H -1.771 1.918 -1.845
H -1.820 0.160 -2.038
H 0.668 1.900 -2.399
H 0.616 0.152 -2.586
H 1.510 1.008 -0.351
H -0.106 1.582 -0.001
H 0.678 1.188 1.877
H 0.276 0.085 3.186
H 1.827 -0.070 2.354
H 0.871 -2.618 1.945
H -0.599 -2.043 2.752
H -0.672 -2.650 1.080

**C=Cc1ccc([Si](C)(C)C)c(F)c1, C11H15FSi**

Harmonic vibrations (cm^-1): 29, 44, 70, 105, 151, 164, 165, 180, 190, 194, 204, 209, 218, 248, 326, 330, 443, 468, 492, 549, 553, 603, 658, 682, 691, 703, 709, 736, 738, 770, 782, 849, 867, 868, 871, 887, 928, 950, 977, 1016, 1057, 1110, 1159, 1174, 1250, 1283, 1288, 1289, 1295, 1310, 1336, 1441, 1457, 1461, 1463, 1463, 1470, 1472, 1480, 1523, 1592, 1656, 1682, 3028, 3030, 3030, 3109, 3110, 3112, 3113, 3122, 3124, 3154, 3161, 3174, 3190, 3209, 3247
Zero-point energy: 141.9 kcal/mol
Entropy at 298.15 K (vibrations below 60 cm^-1 counted as 60): 514.1 J/(mol K)
Rotational constants (GHz): 1.471, 0.389, 0.340

28
C=Cc1ccc([Si](C)(C)C)c(F)c1
C -1.705 -0.518 4.658
C -2.032 -0.911 3.424
C -1.314 -0.584 2.186
C -1.738 -1.152 0.984
C -1.082 -0.875 -0.210
C 0.023 -0.018 -0.264
Si 0.934 0.377 -1.860
C 2.714 -0.161 -1.706
C 0.838 2.210 -2.194
C 0.103 -0.565 -3.241
C 0.408 0.527 0.956
F 1.468 1.368 0.967
C -0.213 0.278 2.160
H -0.842 0.100 4.860
H -2.303 -0.817 5.506
H -2.905 -1.540 3.293
H -2.591 -1.818 0.987
H -1.440 -1.335 -1.121
H 2.782 -1.235 -1.529
H 3.266 0.066 -2.620
H 3.205 0.350 -0.878
H -0.197 2.539 -2.288
H 1.356 2.458 -3.122
H 1.301 2.776 -1.387
H 0.610 -0.362 -4.185
H 0.137 -1.643 -3.073
H -0.941 -0.273 -3.357
H 0.161 0.757 3.053